**Vibrations (calculated, gas phase, harmonic)**

CC(=O)[C@](O)(B(O)O)c1cnccn1, C7H9BN2O4

Vibrational wavenumbers, cm⁻¹: 4, 55, 79, 84, 103, 115, 167, 223, 256, 286, 328, 369, 384, 411, 452, 507, 523, 539, 576, 602, 617, 635, 662, 681, 750, 780, 862, 920, 954, 971, 993, 995, 1028, 1034, 1061, 1066, 1084, 1123, 1189, 1200, 1234, 1271, 1314, 1366, 1388, 1402, 1431, 1464, 1473, 1490, 1505, 1580, 1620, 1756, 3048, 3131, 3174, 3182, 3193, 3199, 3647, 3802, 3852
Zero-point energy: 107.5 kcal/mol
Entropy at 298.15 K (vibrations below 60 cm^-1 counted as 60): 481.9 J/(mol K)
Rotational constants (GHz): 0.999, 0.578, 0.507

CC(=O)O[SiH2]COc1ccccc1, C9H12O3Si

Vibrational wavenumbers, cm⁻¹: 17, 30, 54, 69, 102, 109, 149, 170, 200, 235, 312, 378, 408, 420, 514, 557, 585, 607, 621, 626, 702, 707, 740, 766, 797, 817, 832, 856, 900, 929, 960, 968, 978, 997, 1014, 1041, 1043, 1069, 1075, 1104, 1170, 1191, 1240, 1267, 1295, 1319, 1338, 1358, 1413, 1478, 1480, 1487, 1493, 1532, 1638, 1652, 1782, 2283, 2300, 2995, 3066, 3067, 3142, 3184, 3184, 3190, 3204, 3212, 3223
Zero-point energy: 121.0 kcal/mol
Entropy at 298.15 K (vibrations below 60 cm^-1 counted as 60): 492.4 J/(mol K)
Rotational constants (GHz): 1.477, 0.309, 0.297

COc1ccc(-c2cccnc2)cc1, C12H11NO

Vibrational wavenumbers, cm⁻¹: 54, 67, 96, 110, 196, 238, 264, 282, 331, 410, 419, 427, 479, 516, 560, 585, 628, 650, 727, 736, 738, 816, 823, 828, 852, 947, 954, 972, 979, 1003, 1017, 1035, 1044, 1075, 1087, 1130, 1136, 1183, 1197, 1213, 1215, 1262, 1285, 1315, 1334, 1337, 1367, 1429, 1464, 1480, 1507, 1511, 1517, 1559, 1608, 1628, 1639, 1664, 3022, 3091, 3160, 3164, 3176, 3181, 3185, 3186, 3207, 3207, 3221
Zero-point energy: 126.8 kcal/mol
Entropy at 298.15 K (vibrations below 60 cm^-1 counted as 60): 443.1 J/(mol K)
Rotational constants (GHz): 2.649, 0.310, 0.284